# Computed bond dissociation enthalpy by substituent (isolated molecules, 298.15 K, from a machine-learned potential, ±2 kJ/mol)

| substituent | molecule | product | bond dissociation enthalpy (kJ/mol) |
| --- | --- | --- | --- |
| methylsulfonyl | CC(=O)C(C)(C)CS(C)(=O)=O | C[C](CS(C)(=O)=O)C(C)=O + [CH3] | 319.0 |
| benzyl | CC(=O)C(C)(C)CCc1ccccc1 | C[C](CCc1ccccc1)C(C)=O + [CH3] | 320.6 |
| bromo | CC(=O)C(C)(C)CBr | C[C](CBr)C(C)=O + [CH3] | 322.9 |
| ethyl | CCCC(C)(C)C(C)=O | CCC[C](C)C(C)=O + [CH3] | 324.8 |
| trifluoromethyl | CC(=O)C(C)(C)CC(F)(F)F | C[C](CC(F)(F)F)C(C)=O + [CH3] | 325.2 |
| acetyl | CC(=O)CC(C)(C)C(C)=O | C[C](CC(C)=O)C(C)=O + [CH3] | 330.0 |
| methoxycarbonyl | COC(=O)CC(C)(C)C(C)=O | COC(=O)C[C](C)C(C)=O + [CH3] | 332.5 |
| amino | CC(=O)C(C)(C)CN | C[C](CN)C(C)=O + [CH3] | 334.7 |